# Calculated tautomers (isolated molecules, 298.15 K, machine-learned potential, ±2 kJ/mol)

| tautomer A | tautomer B | ΔH (A to B) (kJ/mol) | ΔG (A to B) (kJ/mol) |
| --- | --- | --- | --- |
| COC(O)=CC(C(=O)O)C(C)(C)C | COC(=O)CC(C(=O)O)C(C)(C)C | -100.0 | -102.6 |
| COC(=O)CC(=C(O)O)C(C)(C)C | COC(=O)CC(C(=O)O)C(C)(C)C | -99.9 | -103.1 |
| COC(O)=CC(=C(O)O)C(C)(C)C | COC(=O)CC(C(=O)O)C(C)(C)C | -205.2 | -204.3 |